**Calculated enthalpies of isomers (isolated molecules, 298.15 K)**

C11H8N2 (±2 kJ/mol)

isomer	ΔH relative to the lowest isomer listed (kJ/mol)
c1ccc2nc3cc[nH]c3cc2c1	0.0
c1ccc2c(c1)ncc1c[nH]cc12	10.4
N#Cc1ccc(-c2ccccc2)[nH]1	43.3
C=Cc1cc2cccc(C#N)c2[nH]1	56.2
N#Cc1ccc(-n2cccc2)cc1	75.5
C#Cc1cccc2nc(N)ccc12	120.4
N#Cc1ccc([C@H]2C[C@@H]2C#N)cc1	143.5
C#Cc1nc(-c2ccccc2)c[nH]1	173.8
C#Cc1ccc2nc(C=C)[nH]c2c1	186.8
C#Cc1cc(-c2ccccc2)n[nH]1	219.2
C#Cc1cc(-c2ccccc2)[nH]n1	224.4
C#Cc1cc(C2CC2)nc(C#C)n1	446.3

C6H5F3 (±0.8 kJ/mol)

isomer	ΔH relative to the lowest isomer listed (kJ/mol)
C#C/C=C\CC(F)(F)F	0.0
C#C/C=C/CC(F)(F)F	2.9

C10H14O3 (±1 kJ/mol)

isomer	ΔH relative to the lowest isomer listed (kJ/mol)
OC[C@H](O)[C@@H](O)Cc1ccccc1	0.0
OC[C@H](O)[C@H](O)Cc1ccccc1	4.6

C13H19N (±1 kJ/mol)

isomer	ΔH relative to the lowest isomer listed (kJ/mol)
Cc1ccc([C@H]2CC[C@@H](CN)C2)cc1	0.0
Cc1ccc([C@H]2CC[C@H](CN)C2)cc1	0.1